Calculated proton affinities (gas phase, 298.15 K, ±0.6 kcal/mol):

**CC(=O)c1cc2ccccc2o1**

ion formed	atom	proton affinity (kcal/mol)
CC(=[OH+])c1cc2ccccc2o1	O	210.5

**CC(=O)c1ccc2cc(Br)oc2c1**

ion formed	atom	proton affinity (kcal/mol)
CC(=[OH+])c1ccc2cc(Br)oc2c1	O	209.3

**CC(=O)c1ccc2cc(C#N)oc2c1**

ion formed	atom	proton affinity (kcal/mol)
CC(=[OH+])c1ccc2cc(C#N)oc2c1	O	202.3
CC(=O)c1ccc2cc(C#[NH+])oc2c1	N	188.8

**CC(=O)c1ccc2cc(C(C)=O)oc2c1**

ion formed	atom	proton affinity (kcal/mol)
CC(=O)c1ccc2cc(C(C)=[OH+])oc2c1	O	207.6
CC(=O)c1cc2ccc(C(C)=[OH+])cc2o1	O	207.1